## Conformers of CNC[P@@](C)[C@]1(CN)COc2ccccc21 (computed, isolated molecules, atoms numbered as in the SMILES, hydrogens last, machine-learned potential, ±0.4 kJ/mol)

conformer: shape | energy above the lowest (kJ/mol)
- 1: C1-N2-C3-P4 -175°; N2-C3-P4-C5 164°; C3-P4-C6-C7 72°; P4-C6-C7-N8 -76°; C6-C7-N8-H28 77°; hydrogen bond N8-H···N2 2.08 Å | 0.0
- 2: C1-N2-C3-P4 180°; N2-C3-P4-C5 74°; C3-P4-C6-C7 -178°; P4-C6-C7-N8 -66°; C6-C7-N8-H28 65° | 6.7
- 3: C1-N2-C3-P4 -179°; N2-C3-P4-C5 77°; C3-P4-C6-C7 -173°; P4-C6-C7-N8 -177°; C6-C7-N8-H28 176° | 7.1
- 4: C1-N2-C3-P4 -173°; N2-C3-P4-C5 167°; C3-P4-C6-C7 74°; P4-C6-C7-N8 -75°; C6-C7-N8-H28 60°; hydrogen bond N8-H···N2 2.09 Å | 7.2
- 5: C1-N2-C3-P4 -180°; N2-C3-P4-C5 76°; C3-P4-C6-C7 -174°; P4-C6-C7-N8 178°; C6-C7-N8-H28 -52° | 9.2